Computed reaction enthalpies from bond strengths (isolated molecules, 298.15 K, bond dissociation enthalpies in kJ/mol, from a machine-learned potential, ±2 kJ/mol):

COc1cncc(OC)c1 + hydrogen sulfide, S -> COc1cncc(S)c1 + methanol, CO: ΔH 0.2 kJ/mol
  broken: C-O in COc1cncc(OC)c1 423.9, S-H in hydrogen sulfide, S 380.5
  formed: C-S in COc1cncc(S)c1 366.1, O-H in methanol, CO 438.1

CSc1cc2cccc(OC(C)=O)c2[nH]1 + chloromethane, CCl -> dimethyl sulfide, CSC + CC(=O)Oc1cccc2cc(Cl)[nH]c12: ΔH 10.4 kJ/mol
  broken: S-C in CSc1cc2cccc(OC(C)=O)c2[nH]1 388.9, C-Cl in chloromethane, CCl 349.7
  formed: S-C in dimethyl sulfide, CSC 304.5, C-Cl in CC(=O)Oc1cccc2cc(Cl)[nH]c12 423.7

CCc1ccc(-c2ccccc2)s1 + hydrogen fluoride, F -> fluoromethane, CF + Cc1ccc(-c2ccccc2)s1: ΔH 58.6 kJ/mol
  broken: C-C in CCc1ccc(-c2ccccc2)s1 306.4, F-H in hydrogen fluoride, F 570.3
  formed: C-F in fluoromethane, CF 461.5, C-H in Cc1ccc(-c2ccccc2)s1 356.6